# Tautomers, computed (isolated molecules, 298.15 K, from a machine-learned potential, ±0.5 kcal/mol)

tautomer A: tautomer B; ΔH (A to B) (kcal/mol); ΔG (A to B) (kcal/mol); B at equilibrium (%)
COC1CC(=O)N(CN)C1: COC1C=C(O)N(CN)C1; 23.2; 24.5; <1